**Heats of reaction, calculated (gas phase, 298.15 K, machine-learned potential, ±1.8 kJ/mol)**

| reaction | reaction enthalpy (kJ/mol) | ΔG (kJ/mol) |
| --- | --- | --- |
| CC(F)=NO + [H][H] (hydrogen) = CC(F)NO | -70 | -34 |
| CC(F)=NO + ClCl (chlorine) = ON=C(F)CCl + Cl (hydrogen chloride) | -97 | -95 |
| CC(F)=NO + C (methane) = CC (ethane) + ON=CF | 42 | 39 |